Calculated geometry (isolated molecules, Å, at the energy minimum)

27
C10H13FN2O
H -0.860 2.511 -0.708
H -0.737 -2.069 2.996
C -0.499 0.496 -1.308
N 0.393 -0.464 2.433
H 1.555 1.054 0.105
H 1.493 2.513 0.823
C -0.962 -0.823 -1.280
H 1.288 -0.003 2.386
C -0.478 -1.761 -2.184
H 1.676 0.202 -3.907
C 0.476 -1.399 -3.130
C 0.455 0.847 -2.264
H 1.030 -2.214 3.310
C -0.227 1.427 1.030
F -0.018 -1.120 4.609
N 1.225 1.545 0.928
H -0.850 -2.776 -2.152
C -0.630 0.163 1.792
O -1.783 -0.224 1.820
C 0.168 -1.554 3.302
H 0.808 1.870 -2.310
C -0.987 1.505 -0.305
C 0.941 -0.091 -3.170
H 0.847 -2.129 -3.836
H -2.044 1.352 -0.097
H -1.704 -1.105 -0.546
H -0.579 2.245 1.663

Structure: N[C@@H](Cc1ccccc1)C(=O)NCF

21
C6H11ClN2O
H -3.287 1.129 3.098
C -1.605 0.903 1.999
N -2.959 1.196 2.149
C -1.271 0.749 0.518
C 0.527 0.600 -1.114
H 2.257 -2.285 -0.219
H 0.682 0.945 0.967
H -0.971 1.624 2.504
C 2.205 -1.323 -0.703
H 2.425 -0.513 -2.760
H 1.806 -2.222 -2.700
N 0.027 0.960 0.204
C 0.873 -0.858 -1.217
H -3.522 0.654 1.508
O -2.138 0.465 -0.285
H 2.875 -0.576 -0.301
C 1.936 -1.285 -2.183
H 0.035 -1.528 -1.079
H 1.409 1.208 -1.318
H -0.246 0.867 -1.831
Cl -1.057 -0.710 2.763

Structure: N[C@@H](Cl)C(=O)NCC1CC1

15
C3H7ClN2O2
C -0.695 0.418 1.400
Cl -1.723 -1.125 1.553
N 0.994 -0.498 -0.101
H 1.770 0.200 -1.871
H 1.118 -1.198 0.610
H 2.401 -1.371 -1.327
N -1.399 1.616 1.520
C 1.511 -0.760 -1.428
C -0.078 0.321 0.011
H -0.118 -0.869 -2.425
O -0.536 0.950 -0.925
O 0.615 -1.465 -2.242
H 0.037 0.294 2.191
H -1.928 1.819 0.683
H -1.967 1.669 2.350

Structure: N[C@@H](Cl)C(=O)NCO

15
C3H7ClN2OS
Cl -2.077 -0.301 1.943
H 1.073 -0.855 1.122
C -0.847 0.831 1.136
H 1.579 0.114 -2.415
H -0.100 0.963 1.912
N 0.656 -0.843 0.209
O -0.779 0.222 -1.175
H -1.877 2.546 1.414
C 1.252 -1.606 -0.855
H -1.912 1.937 -0.142
H 1.775 -2.458 -0.431
N -1.365 2.053 0.700
C -0.320 0.050 -0.062
S 2.477 -0.696 -1.843
H 0.464 -1.958 -1.512

Structure: N[C@@H](Cl)C(=O)NCS